Reaction enthalpies from bond strengths, computed (gas phase, 298.15 K, bond dissociation enthalpies in kJ/mol, ±1.9 kJ/mol):

C=COCC(C)C + BrBr → CC(C)COC=CBr + Br; broken C-H in C=COCC(C)C 472.6, Br-Br in BrBr 192.5; formed C-Br in CC(C)COC=CBr 333.2, H-Br in Br 364.7; ΔH 665.1 - 697.9 = -32.8 kJ/mol

C#CCOC(=O)O + [H][H] → C#C + COC(=O)O; broken C-C in C#CCOC(=O)O 507.3, H-H in [H][H] 435.4; formed C-H in C#C 557.2, C-H in COC(=O)O 419.0; ΔH 942.7 - 976.2 = -33.5 kJ/mol